# Reaction thermochemistry, calculated (isolated molecules, 298.15 K, from a machine-learned potential, ±0.03 eV)

reaction	heat of reaction (eV)
Fc1cccc(-c2ccco2)c1 + chlorine, ClCl -> Fc1cccc(-c2ccc(Cl)o2)c1 + hydrogen chloride, Cl	-1.146
Fc1cccc(-c2ccco2)c1 + chlorine, ClCl -> Fc1ccc(Cl)c(-c2ccco2)c1 + hydrogen chloride, Cl	-1.153
Fc1cccc(Cc2ccccc2)c1 + methane, C -> Cc1cccc(F)c1 + toluene, Cc1ccccc1	0.106
Fc1cccc(Cc2ccccc2)c1 + chlorine, ClCl -> Fc1cccc(C(Cl)c2ccccc2)c1 + hydrogen chloride, Cl	-1.205
Fc1cccc(Cl)c1 + nitric acid, O[N+](=O)[O-] -> O=[N+]([O-])c1ccc(Cl)cc1F + water, O	-0.967
Fc1cccc(Cl)c1 + chlorine, ClCl -> Fc1ccc(Cl)c(Cl)c1 + hydrogen chloride, Cl	-1.145
Fc1cccc(S)c1 + nitric acid, O[N+](=O)[O-] -> O=[N+]([O-])c1cc(F)cc(S)c1 + water, O	-1.238
Fc1cccc(S)c1 + chlorine, ClCl -> Fc1cc(S)cc(Cl)c1 + hydrogen chloride, Cl	-1.230
N#CCc1cccc(Cc2ccccc2)c1 + water, O -> NC(=O)Cc1cccc(Cc2ccccc2)c1	-0.822
N#CCc1cccc(Cc2ccccc2)c1 + methane, C -> acetonitrile, CC#N + Cc1cccc(Cc2ccccc2)c1	0.035
N#Cc1cccc(-c2ccc(F)cc2)c1 + nitric acid, O[N+](=O)[O-] -> N#Cc1cccc(-c2ccc(F)c([N+](=O)[O-])c2)c1 + water, O	-0.979
N#Cc1cccc(-c2ccc(F)cc2)c1 + chlorine, ClCl -> N#Cc1cccc(-c2ccc(F)cc2)c1Cl + hydrogen chloride, Cl	-1.107